## Bond lengths and angles, calculated (isolated molecules, atoms numbered as in the SMILES, hydrogens last)

### C=CC[C@@H]1CCC1=O

bond,length (Å)
C1=C2,1.332
C2-C3,1.496
C3-C4,1.520
C4-C5,1.554
C5-C6,1.553
C6-C7,1.527
C7=O8,1.198
C7-C4,1.531

angle,value (degrees)
C1-C2-C3,124.4
C2-C3-C4,111.7
C3-C4-C5,119.1
C3-C4-C7,116.8
C5-C4-C7,87.2
C4-C5-C6,90.6
C5-C6-C7,87.4
C6-C7-O8,134.1
C6-C7-C4,92.5
O8-C7-C4,133.1

### CC(=O)[C@@H]1CCC1=O

bond,length (Å)
C1-C2,1.502
C2=O3,1.210
C2-C4,1.514
C4-C5,1.543
C5-C6,1.553
C6-C7,1.522
C7=O8,1.196
C7-C4,1.547

angle,value (degrees)
C1-C2-O3,123.3
C1-C2-C4,115.2
O3-C2-C4,121.5
C2-C4-C5,118.1
C2-C4-C7,113.4
C5-C4-C7,87.9
C4-C5-C6,91.2
C5-C6-C7,88.4
C6-C7-O8,134.7
C6-C7-C4,92.2
O8-C7-C4,133.0

### Cc1ccc([C@@H]2CCC2=O)cc1

bond,length (Å)
C1-C2,1.503
C2:C3,1.394
C3:C4,1.390
C4:C5,1.395
C5-C6,1.498
C6-C7,1.554
C7-C8,1.551
C8-C9,1.526
C9=O10,1.197
C5:C11,1.394
C11:C12,1.390
C12:C2,1.394
C9-C6,1.537

angle,value (degrees)
C1-C2-C3,121.1
C1-C2-C12,120.9
C3-C2-C12,118.0
C2-C3-C4,121.3
C3-C4-C5,120.4
C4-C5-C6,120.5
C4-C5-C11,118.6
C6-C5-C11,120.9
C5-C6-C7,120.9
C5-C6-C9,119.6
C7-C6-C9,86.9
C6-C7-C8,90.4
C7-C8-C9,87.4
C8-C9-O10,134.0

### N#CC[C@@H]1CCC1=O

bond,length (Å)
N1#C2,1.156
C2-C3,1.462
C3-C4,1.519
C4-C5,1.552
C5-C6,1.554
C6-C7,1.525
C7=O8,1.197
C7-C4,1.531

angle,value (degrees)
N1-C2-C3,178.1
C2-C3-C4,111.4
C3-C4-C5,120.2
C3-C4-C7,116.1
C5-C4-C7,86.9
C4-C5-C6,90.2
C5-C6-C7,87.1
C6-C7-O8,134.7
C6-C7-C4,92.1
O8-C7-C4,132.6

### N[C@@H]1CCC1=O

bond,length (Å)
N1-C2,1.437
C2-C3,1.552
C3-C4,1.551
C4-C5,1.529
C5=O6,1.199
C5-C2,1.539

angle,value (degrees)
N1-C2-C3,118.9
N1-C2-C5,121.8
C3-C2-C5,86.1
C2-C3-C4,90.3
C3-C4-C5,86.4
C4-C5-O6,134.1
C4-C5-C2,91.7
O6-C5-C2,132.9